Computed vibrations (isolated molecules, harmonic):

CC(=O)OB(O/C=N\c1ccc(C(=O)O)cn1)[C@@H]1CCCCO1, C14H17BN2O6:

Frequencies (harmonic, cm-1): 12, 18, 22, 24, 36, 53, 63, 68, 80, 111, 115, 122, 153, 187, 200, 236, 250, 266, 286, 325, 342, 352, 401, 419, 433, 452, 481, 499, 512, 563, 575, 580, 592, 601, 612, 650, 690, 736, 740, 752, 794, 828, 838, 850, 855, 880, 882, 920, 940, 948, 960, 984, 1000, 1021, 1035, 1037, 1070, 1072, 1081, 1098, 1116, 1140, 1140, 1149, 1198, 1218, 1221, 1238, 1250, 1258, 1281, 1291, 1306, 1311, 1318, 1354, 1368, 1378, 1384, 1388, 1410, 1411, 1419, 1425, 1426, 1477, 1479, 1486, 1487, 1496, 1509, 1519, 1608, 1646, 1738, 1799, 1820, 2893, 2978, 3021, 3031, 3036, 3065, 3080, 3088, 3092, 3107, 3138, 3184, 3185, 3196, 3210, 3224, 3780
Zero-point energy: 196.5 kcal/mol
Entropy at 298.15 K (vibrations below 60 cm^-1 counted as 60): 659.6 J/(mol K)
Rotational constants (GHz): 0.330, 0.147, 0.112

C[S@@](=O)[C@@H]1N[C@@H]1C(F)(F)F, C4H6F3NOS:

Frequencies (harmonic, cm-1): 43, 61, 111, 157, 209, 228, 260, 286, 326, 389, 441, 481, 533, 610, 648, 691, 735, 821, 917, 947, 949, 956, 975, 1086, 1115, 1161, 1168, 1198, 1219, 1252, 1328, 1336, 1364, 1456, 1474, 1502, 3045, 3128, 3151, 3160, 3166, 3543
Zero-point energy: 68.1 kcal/mol
Entropy at 298.15 K (vibrations below 60 cm^-1 counted as 60): 419.2 J/(mol K)
Rotational constants (GHz): 2.220, 0.769, 0.676

C[S@@](=O)[C@@H]1N[C@H]1C(F)(F)F, C4H6F3NOS:

Frequencies (harmonic, cm-1): 47, 72, 110, 150, 202, 228, 262, 302, 348, 408, 441, 505, 550, 575, 674, 702, 703, 829, 886, 935, 955, 978, 1017, 1104, 1121, 1145, 1174, 1204, 1224, 1272, 1299, 1326, 1339, 1455, 1470, 1481, 3044, 3150, 3166, 3168, 3185, 3504
Zero-point energy: 68.2 kcal/mol
Entropy at 298.15 K (vibrations below 60 cm^-1 counted as 60): 418.1 J/(mol K)
Rotational constants (GHz): 2.575, 0.612, 0.580

C[S@@](=O)[C@H]1N[C@@H]1C(F)(F)F, C4H6F3NOS:

Frequencies (harmonic, cm-1): 44, 79, 88, 134, 218, 231, 248, 277, 350, 396, 414, 442, 549, 582, 674, 703, 772, 834, 894, 933, 952, 977, 1014, 1100, 1124, 1141, 1184, 1199, 1231, 1270, 1302, 1327, 1334, 1459, 1473, 1482, 3045, 3153, 3156, 3162, 3183, 3512
Zero-point energy: 68.1 kcal/mol
Entropy at 298.15 K (vibrations below 60 cm^-1 counted as 60): 421.7 J/(mol K)
Rotational constants (GHz): 2.523, 0.599, 0.550

C[S@@](=O)[C@H]1N[C@H]1C(F)(F)F, C4H6F3NOS:

Frequencies (harmonic, cm-1): 34, 41, 111, 160, 217, 240, 246, 272, 346, 377, 432, 483, 533, 610, 658, 703, 723, 820, 924, 941, 952, 958, 974, 1077, 1113, 1162, 1178, 1201, 1217, 1248, 1326, 1332, 1363, 1459, 1472, 1504, 3043, 3128, 3151, 3162, 3174, 3536
Zero-point energy: 68.1 kcal/mol
Entropy at 298.15 K (vibrations below 60 cm^-1 counted as 60): 419.4 J/(mol K)
Rotational constants (GHz): 2.219, 0.741, 0.668

COC[C@@H]([SiH3])C=O, C4H10O2Si:

Frequencies (harmonic, cm-1): 70, 90, 102, 128, 182, 221, 232, 296, 332, 446, 561, 646, 680, 716, 931, 946, 956, 974, 983, 1005, 1026, 1137, 1159, 1173, 1192, 1237, 1259, 1329, 1415, 1426, 1482, 1501, 1514, 1532, 1758, 2240, 2268, 2291, 2932, 2998, 3004, 3033, 3049, 3062, 3146
Zero-point energy: 83.9 kcal/mol
Entropy at 298.15 K (vibrations below 60 cm^-1 counted as 60): 399.1 J/(mol K)
Rotational constants (GHz): 2.722, 1.483, 1.045